# Vibrations (computed, gas phase, harmonic)

## CC/C(COC(C)=O)=N/O, C6H11NO3

Harmonic vibrations (cm^-1): 39, 52, 74, 87, 101, 211, 220, 229, 291, 314, 321, 386, 437, 495, 551, 600, 614, 681, 779, 789, 862, 959, 995, 1022, 1024, 1073, 1096, 1108, 1124, 1240, 1274, 1292, 1319, 1364, 1393, 1410, 1422, 1423, 1470, 1480, 1483, 1488, 1501, 1512, 1712, 1806, 3034, 3055, 3066, 3068, 3088, 3131, 3139, 3141, 3143, 3183, 3852
Zero-point energy: 4.713 eV
Entropy at 298.15 K (vibrations below 60 cm^-1 counted as 60): 447.0 J/(mol K)
Rotational constants (GHz): 1.969, 0.840, 0.673

## C#Cc1c(S(N)(=O)=O)c(N)cc2c(NO)c(C)cc(F)c12, C13H12FN3O3S

Harmonic vibrations (cm^-1): 33, 40, 48, 74, 82, 113, 125, 157, 160, 179, 214, 223, 241, 260, 266, 272, 304, 316, 347, 352, 365, 387, 409, 419, 428, 454, 487, 491, 510, 519, 531, 549, 568, 584, 602, 610, 635, 644, 661, 672, 690, 703, 748, 794, 817, 842, 865, 879, 887, 910, 986, 1028, 1052, 1060, 1103, 1108, 1117, 1144, 1180, 1194, 1228, 1263, 1312, 1346, 1365, 1388, 1411, 1415, 1427, 1435, 1476, 1476, 1504, 1511, 1532, 1589, 1606, 1624, 1654, 1676, 2156, 3036, 3104, 3136, 3196, 3204, 3454, 3517, 3527, 3571, 3641, 3706, 3822
Zero-point energy: 6.555 eV
Entropy at 298.15 K (vibrations below 60 cm^-1 counted as 60): 601.1 J/(mol K)
Rotational constants (GHz): 0.516, 0.206, 0.154

## C[C@H]1C[C@H]2[C@H](F)CCC[C@@]2(SC[C@H]2OCC[C@H]3CNCC[C@@H]32)N1, C18H31FN2OS

Harmonic vibrations (cm^-1): 16, 27, 32, 40, 76, 97, 113, 129, 144, 147, 176, 206, 208, 243, 252, 265, 301, 306, 322, 329, 353, 368, 378, 390, 394, 404, 442, 444, 457, 475, 494, 498, 507, 533, 559, 589, 606, 610, 704, 770, 772, 797, 814, 820, 845, 871, 883, 884, 903, 905, 914, 933, 940, 956, 967, 968, 972, 988, 1018, 1034, 1039, 1061, 1063, 1084, 1088, 1108, 1111, 1116, 1132, 1135, 1140, 1156, 1158, 1169, 1172, 1176, 1185, 1192, 1193, 1218, 1222, 1223, 1228, 1247, 1262, 1270, 1274, 1282, 1289, 1302, 1305, 1319, 1326, 1328, 1331, 1339, 1356, 1357, 1366, 1373, 1377, 1382, 1391, 1392, 1399, 1403, 1403, 1416, 1418, 1421, 1432, 1442, 1464, 1480, 1483, 1487, 1492, 1495, 1501, 1503, 1505, 1507, 1510, 1512, 1516, 2921, 2930, 2970, 2977, 2983, 2983, 3006, 3027, 3034, 3036, 3038, 3044, 3049, 3050, 3051, 3058, 3060, 3068, 3077, 3084, 3086, 3088, 3092, 3100, 3105, 3109, 3112, 3119, 3123, 3522, 3538
Zero-point energy: 13.146 eV
Entropy at 298.15 K (vibrations below 60 cm^-1 counted as 60): 634.9 J/(mol K)
Rotational constants (GHz): 0.436, 0.121, 0.118

## C[C@H]1C[C@H]2[C@H](F)CCC[C@@]2(SC[C@@H]2OCC[C@H]3CNCC[C@@H]32)N1, C18H31FN2OS

Harmonic vibrations (cm^-1): 13, 32, 32, 61, 73, 96, 118, 122, 154, 160, 177, 195, 216, 240, 250, 274, 295, 306, 311, 333, 354, 361, 370, 388, 399, 401, 437, 445, 468, 472, 484, 512, 535, 553, 570, 599, 606, 667, 723, 763, 782, 793, 820, 824, 847, 858, 880, 893, 901, 901, 909, 925, 942, 947, 958, 967, 991, 996, 1004, 1019, 1036, 1046, 1060, 1082, 1087, 1090, 1109, 1115, 1129, 1130, 1144, 1155, 1161, 1170, 1172, 1183, 1186, 1189, 1195, 1219, 1223, 1224, 1240, 1256, 1264, 1272, 1278, 1287, 1296, 1298, 1309, 1315, 1324, 1329, 1340, 1345, 1356, 1358, 1364, 1373, 1378, 1383, 1392, 1393, 1400, 1404, 1413, 1415, 1419, 1420, 1432, 1452, 1476, 1483, 1484, 1488, 1494, 1498, 1502, 1503, 1506, 1506, 1512, 1514, 1518, 2921, 2936, 2972, 2984, 3010, 3015, 3027, 3033, 3036, 3039, 3045, 3050, 3053, 3057, 3058, 3059, 3069, 3070, 3078, 3086, 3090, 3091, 3092, 3105, 3109, 3111, 3115, 3116, 3118, 3489, 3541
Zero-point energy: 13.167 eV
Entropy at 298.15 K (vibrations below 60 cm^-1 counted as 60): 632.8 J/(mol K)
Rotational constants (GHz): 0.523, 0.120, 0.115

## C[C@H]1C[C@H]2[C@@H](F)CCC[C@]2(SC[C@@H]2OCC[C@H]3CNCC[C@H]32)N1, C18H31FN2OS

Harmonic vibrations (cm^-1): 21, 39, 49, 73, 92, 104, 127, 140, 155, 180, 190, 210, 226, 233, 258, 264, 270, 295, 308, 328, 344, 373, 374, 405, 412, 430, 443, 472, 481, 482, 525, 532, 549, 556, 602, 644, 667, 685, 729, 744, 771, 808, 812, 818, 843, 851, 856, 866, 874, 882, 908, 915, 933, 941, 942, 953, 961, 976, 1007, 1018, 1026, 1037, 1055, 1062, 1075, 1078, 1088, 1093, 1100, 1121, 1125, 1129, 1141, 1145, 1162, 1163, 1166, 1174, 1194, 1217, 1222, 1241, 1250, 1252, 1267, 1269, 1286, 1287, 1289, 1300, 1320, 1327, 1344, 1350, 1350, 1353, 1358, 1365, 1367, 1379, 1382, 1386, 1388, 1392, 1400, 1403, 1405, 1410, 1411, 1420, 1421, 1440, 1477, 1480, 1483, 1490, 1490, 1493, 1495, 1498, 1498, 1500, 1504, 1505, 1516, 2976, 2998, 2999, 3008, 3018, 3021, 3025, 3028, 3030, 3030, 3031, 3034, 3043, 3046, 3054, 3055, 3063, 3070, 3072, 3078, 3086, 3087, 3092, 3101, 3105, 3109, 3113, 3115, 3129, 3507, 3515
Zero-point energy: 13.167 eV
Entropy at 298.15 K (vibrations below 60 cm^-1 counted as 60): 622.3 J/(mol K)
Rotational constants (GHz): 0.453, 0.148, 0.136

## O=C=C(CO)CCC(=O)O, C6H8O4

Harmonic vibrations (cm^-1): 33, 64, 97, 135, 159, 183, 216, 305, 367, 442, 493, 550, 560, 582, 633, 665, 750, 756, 818, 954, 965, 1004, 1028, 1068, 1136, 1223, 1231, 1241, 1262, 1336, 1344, 1360, 1412, 1436, 1451, 1483, 1497, 1516, 1798, 2177, 3019, 3047, 3074, 3086, 3100, 3162, 3734, 3763
Zero-point energy: 3.826 eV
Entropy at 298.15 K (vibrations below 60 cm^-1 counted as 60): 419.9 J/(mol K)
Rotational constants (GHz): 1.539, 1.140, 0.887